Isomers (calculated, gas phase, 298.15 K)

**C7H6N2O3 (±2 kJ/mol)**

isomer: ΔH relative to the lowest isomer listed (kJ/mol)
NC(=O)c1cc(C(=O)O)ccn1: 0
CC(=O)c1cnnc(C(=O)O)c1: 175
COC(=O)c1nccnc1C=O: 194
CC(=O)c1ccc([N+](=O)[O-])nc1: 398
CC(=O)c1ncccc1[N+](=O)[O-]: 416

**C11H9NO2 (±1 kJ/mol)**

N#CC/C=C/c1cccc(C(=O)O)c1: 0
N#CC/C=C\c1cccc(C(=O)O)c1: 10